# Calculated effects of one substituent (gas phase, 298.15 K, ±0.6 kcal/mol)

## Bond dissociation enthalpy

| substituent | molecule | product | bond dissociation enthalpy (kcal/mol) |
| --- | --- | --- | --- |
| propynyl | CC#CNC(=S)NOC(F)(F)F | CC#C[NH] + FC(F)(F)ON[C]=S | 71.0 |
| cyanomethyl | N#CCNC(=S)NOC(F)(F)F | N#CC[NH] + FC(F)(F)ON[C]=S | 90.9 |
| methyl | CNC(=S)NOC(F)(F)F | C[NH] + FC(F)(F)ON[C]=S | 93.4 |
| aminomethyl | NCNC(=S)NOC(F)(F)F | [NH]CN + FC(F)(F)ON[C]=S | 93.9 |
| H | NC(=S)NOC(F)(F)F | [NH2] + FC(F)(F)ON[C]=S | 94.3 |
| isopropyl | CC(C)NC(=S)NOC(F)(F)F | CC(C)[NH] + FC(F)(F)ON[C]=S | 94.5 |
| acetyl | CC(=O)NC(=S)NOC(F)(F)F | CC([NH])=O + FC(F)(F)ON[C]=S | 94.7 |
| methoxycarbonyl | COC(=O)NC(=S)NOC(F)(F)F | COC([NH])=O + FC(F)(F)ON[C]=S | 94.9 |

## Deprotonation enthalpy

| substituent | molecule | product | deprotonation enthalpy (kcal/mol) |
| --- | --- | --- | --- |
| methylsulfonyl | CS(=O)(=O)C1CC(=O)N(F)C1 | CS(=O)(=O)C1[CH-]C(=O)N(F)C1 | 339.0 |
| nitro | O=C1CC([N+](=O)[O-])CN1F | O=C1[CH-]C([N+](=O)[O-])CN1F | 340.1 |
| carboxy | O=C(O)C1CC(=O)N(F)C1 | O=C(O)C1[CH-]C(=O)N(F)C1 | 343.7 |
| cyano | N#CC1CC(=O)N(F)C1 | N#CC1[CH-]C(=O)N(F)C1 | 346.3 |
| fluoro | O=C1CC(F)CN1F | O=C1[CH-]C(F)CN1F | 347.0 |
| formyl | O=CC1CC(=O)N(F)C1 | O=CC1[CH-]C(=O)N(F)C1 | 347.4 |
| acetoxy | CC(=O)OC1CC(=O)N(F)C1 | CC(=O)OC1[CH-]C(=O)N(F)C1 | 347.9 |
| carbamoyl | NC(=O)C1CC(=O)N(F)C1 | NC(=O)C1[CH-]C(=O)N(F)C1 | 348.6 |
| acetamido | CC(=O)NC1CC(=O)N(F)C1 | CC(=O)NC1[CH-]C(=O)N(F)C1 | 348.6 |
| trifluoromethyl | O=C1CC(C(F)(F)F)CN1F | O=C1[CH-]C(C(F)(F)F)CN1F | 348.8 |
| acetyl | CC(=O)C1CC(=O)N(F)C1 | CC(=O)C1[CH-]C(=O)N(F)C1 | 349.7 |
| methylthio | CSC1CC(=O)N(F)C1 | CSC1[CH-]C(=O)N(F)C1 | 349.9 |
| mercapto | O=C1CC(S)CN1F | O=C1[CH-]C(S)CN1F | 350.1 |
| hydroxy | O=C1CC(O)CN1F | O=C1[CH-]C(O)CN1F | 350.1 |
| methoxy | COC1CC(=O)N(F)C1 | COC1[CH-]C(=O)N(F)C1 | 351.9 |
| hydroxymethyl | O=C1CC(CO)CN1F | O=C1[CH-]C(CO)CN1F | 353.0 |
| methoxycarbonyl | COC(=O)C1CC(=O)N(F)C1 | COC(=O)C1[CH-]C(=O)N(F)C1 | 354.3 |
| phenyl | O=C1CC(c2ccccc2)CN1F | O=C1[CH-]C(c2ccccc2)CN1F | 354.6 |
| ethynyl | C#CC1CC(=O)N(F)C1 | C#CC1[CH-]C(=O)N(F)C1 | 354.8 |
| dimethylamino | CN(C)C1CC(=O)N(F)C1 | CN(C)C1[CH-]C(=O)N(F)C1 | 355.7 |
| amino | NC1CC(=O)N(F)C1 | NC1[CH-]C(=O)N(F)C1 | 355.8 |
| aminomethyl | NCC1CC(=O)N(F)C1 | NCC1[CH-]C(=O)N(F)C1 | 356.0 |
| vinyl | C=CC1CC(=O)N(F)C1 | C=CC1[CH-]C(=O)N(F)C1 | 356.5 |
| benzyl | O=C1CC(Cc2ccccc2)CN1F | O=C1[CH-]C(Cc2ccccc2)CN1F | 357.0 |
| tert-butyl | CC(C)(C)C1CC(=O)N(F)C1 | CC(C)(C)C1[CH-]C(=O)N(F)C1 | 357.8 |
| cyclopropyl | O=C1CC(C2CC2)CN1F | O=C1[CH-]C(C2CC2)CN1F | 358.3 |
| isopropyl | CC(C)C1CC(=O)N(F)C1 | CC(C)C1[CH-]C(=O)N(F)C1 | 358.8 |
| methyl | CC1CC(=O)N(F)C1 | CC1[CH-]C(=O)N(F)C1 | 359.3 |
| ethyl | CCC1CC(=O)N(F)C1 | CCC1[CH-]C(=O)N(F)C1 | 360.0 |
| H | O=C1CCCN1F | O=C1[CH-]CCN1F | 360.8 |